## Conformers (calculated, isolated molecules, atoms numbered as in the SMILES, hydrogens last, from a machine-learned potential, ±0.1 kcal/mol)

### O=CC[C@H](Cl)Cc1ccc([N+](=O)[O-])cc1

conformer: shape, relative energy (kcal/mol)
1: O1-C2-C3-C4 3°; C2-C3-C4-Cl5 -166°; C3-C4-C6-C7 -170°; C4-C6-C7-C8 -99°; C9-C10-N11-O12 -180°, 0.00
2: O1-C2-C3-C4 1°; C2-C3-C4-Cl5 -172°; C3-C4-C6-C7 47°; C4-C6-C7-C8 -98°; C9-C10-N11-O12 -179°, 0.07
3: O1-C2-C3-C4 88°; C2-C3-C4-Cl5 59°; C3-C4-C6-C7 -67°; C4-C6-C7-C8 -81°; C9-C10-N11-O12 1°, 0.92
4: O1-C2-C3-C4 -16°; C2-C3-C4-Cl5 -73°; C3-C4-C6-C7 -65°; C4-C6-C7-C8 -68°; C9-C10-N11-O12 -179°, 1.19
5: O1-C2-C3-C4 20°; C2-C3-C4-Cl5 66°; C3-C4-C6-C7 -55°; C4-C6-C7-C8 -75°; C9-C10-N11-O12 1°, 1.49

### C[Si](C)(C)C1=CCC[C@H]1c1ccco1

1: C1-Si2-C5-C6 122°; C8-C9-C10-C11 -128°, 0.00
2: C1-Si2-C5-C6 1°; C8-C9-C10-C11 30°, 0.61
3: C1-Si2-C5-C6 143°; C8-C9-C10-C11 -122°, 0.69
4: C1-Si2-C5-C6 160°; C8-C9-C10-C11 94°, 1.36

### c1ccc(C[C@H]2CCN2)cc1

1: C3-C4-C5-C6 85°; C4-C5-C6-C7 -171°, 0.00
2: C3-C4-C5-C6 -76°; C4-C5-C6-C7 -41°, 1.15
3: C3-C4-C5-C6 -76°; C4-C5-C6-C7 -164°, 1.35
4: C3-C4-C5-C6 -88°; C4-C5-C6-C7 -52°, 1.63

### OB(O)[C@H]1CC[C@@H](c2ccco2)C1

1: H14-O1-B2-O3 -177°; O1-B2-O3-H15 1°; O1-B2-C4-C5 -92°; C6-C7-C8-C9 -117°, 0.00
2: H14-O1-B2-O3 -177°; O1-B2-O3-H15 -179°; O1-B2-C4-C5 -91°; C6-C7-C8-C9 -118°, 2.39
3: H14-O1-B2-O3 -179°; O1-B2-O3-H15 179°; O1-B2-C4-C5 92°; C6-C7-C8-C9 -120°, 4.39
4: H14-O1-B2-O3 1°; O1-B2-O3-H15 -1°; O1-B2-C4-C5 -45°; C6-C7-C8-C9 -122°, 4.99
5: H14-O1-B2-O3 -1°; O1-B2-O3-H15 1°; O1-B2-C4-C5 139°; C6-C7-C8-C9 -121°, 5.03

### C#CC[C@H]1[C@H](B(O)O)[C@](/N=C/c2nnns2)(SCCCl)[C@@H]1F

1: C2-C3-C4-C5 -173°; C4-C5-B6-O7 57°; C5-B6-O7-H28 -180°; C5-B6-O8-H29 9°; C5-C9-N10-C11 -26°, 0.00
2: C2-C3-C4-C5 -52°; C4-C5-B6-O7 -174°; C5-B6-O7-H28 174°; C5-B6-O8-H29 -176°; C5-C9-N10-C11 -26°, 1.45
3: C2-C3-C4-C5 -52°; C4-C5-B6-O7 -169°; C5-B6-O7-H28 -176°; C5-B6-O8-H29 179°; C5-C9-N10-C11 -27°, 3.40
4: C2-C3-C4-C5 -172°; C4-C5-B6-O7 -5°; C5-B6-O7-H28 3°; C5-B6-O8-H29 178°; C5-C9-N10-C11 -47°, 5.40

### C#CC[C@H]1[C@H](B(O)O)[C@](/N=C\c2nnns2)(SCCCl)[C@@H]1F

1: C2-C3-C4-C5 -50°; C4-C5-B6-O7 -53°; C5-B6-O7-H28 -7°; C5-B6-O8-H29 5°; C5-C9-N10-C11 -48°, 0.00
2: C2-C3-C4-C5 -53°; C4-C5-B6-O7 126°; C5-B6-O7-H28 2°; C5-B6-O8-H29 -8°; C5-C9-N10-C11 142°, 0.58
3: C2-C3-C4-C5 69°; C4-C5-B6-O7 116°; C5-B6-O7-H28 -177°; C5-B6-O8-H29 -178°; C5-C9-N10-C11 -77°, 0.67
4: C2-C3-C4-C5 -174°; C4-C5-B6-O7 -61°; C5-B6-O7-H28 -179°; C5-B6-O8-H29 -177°; C5-C9-N10-C11 -76°, 0.92
5: C2-C3-C4-C5 66°; C4-C5-B6-O7 -5°; C5-B6-O7-H28 -180°; C5-B6-O8-H29 4°; C5-C9-N10-C11 149°, 1.98